# Bond lengths and angles of O=C(Nc1ccccc1)c1cc(NO)ncn1, computed (gas phase, atoms numbered as in the SMILES, hydrogens last)

| bond | length (Å) |
| --- | --- |
| O1=C2 | 1.219 |
| C2-N3 | 1.353 |
| N3-C4 | 1.402 |
| C4:C5 | 1.395 |
| C5:C6 | 1.391 |
| C6:C7 | 1.389 |
| C7:C8 | 1.392 |
| C8:C9 | 1.386 |
| C2-C10 | 1.510 |
| C10:C11 | 1.378 |
| C11:C12 | 1.396 |
| C12-N13 | 1.383 |
| N13-O14 | 1.407 |
| C12:N15 | 1.334 |
| N15:C16 | 1.330 |
| C16:N17 | 1.328 |
| C9:C4 | 1.397 |
| N17:C10 | 1.342 |
| N3-H18 | 1.011 |
| C5-H19 | 1.077 |
| C6-H20 | 1.081 |
| C7-H21 | 1.080 |
| C8-H22 | 1.081 |
| C9-H23 | 1.083 |
| C11-H24 | 1.077 |
| N13-H25 | 1.011 |
| O14-H26 | 0.961 |
| C16-H27 | 1.082 |

| angle | value (degrees) |
| --- | --- |
| O1-C2-N3 | 126.7 |
| O1-C2-C10 | 120.9 |
| N3-C2-C10 | 112.4 |
| C2-N3-C4 | 128.6 |
| N3-C4-C5 | 123.2 |
| N3-C4-C9 | 116.9 |
| C5-C4-C9 | 119.9 |
| C4-C5-C6 | 119.1 |
| C5-C6-C7 | 121.3 |
| C6-C7-C8 | 119.3 |
| C7-C8-C9 | 120.2 |
| C8-C9-C4 | 120.3 |
| C2-C10-C11 | 118.9 |
| C2-C10-N17 | 117.9 |